Vibrations of COC(=O)/C=C/C(=O)Cc1cccs1, C10H10O3S, computed (isolated molecules, harmonic)

Vibrational wavenumbers, cm⁻¹: 19, 24, 35, 67, 91, 101, 139, 156, 216, 227, 254, 288, 317, 364, 470, 495, 524, 575, 603, 656, 690, 713, 730, 758, 785, 843, 869, 875, 896, 916, 942, 977, 1012, 1044, 1060, 1093, 1112, 1174, 1186, 1206, 1223, 1242, 1283, 1305, 1328, 1340, 1397, 1465, 1478, 1480, 1496, 1507, 1578, 1692, 1755, 1782, 3047, 3067, 3118, 3150, 3184, 3189, 3205, 3208, 3226, 3256
Zero-point energy: 113.7 kcal/mol
Entropy at 298.15 K (vibrations below 60 cm^-1 counted as 60): 504.9 J/(mol K)
Rotational constants (GHz): 1.060, 0.287, 0.253